# Vibrations, computed (isolated molecules, harmonic)

## CO[C@]1([N+](=O)[O-])CC[C@H]2CC[C@H](C)CC[C@@H]2C1, C13H23NO3

Vibrational wavenumbers, cm⁻¹: 27, 50, 73, 82, 90, 164, 174, 188, 206, 244, 253, 267, 294, 300, 321, 330, 348, 362, 386, 396, 445, 453, 505, 534, 542, 555, 567, 614, 735, 752, 786, 835, 838, 858, 871, 899, 935, 946, 962, 975, 1006, 1011, 1024, 1050, 1060, 1086, 1097, 1099, 1120, 1134, 1142, 1165, 1182, 1187, 1196, 1207, 1231, 1236, 1249, 1259, 1288, 1297, 1317, 1319, 1331, 1342, 1351, 1365, 1373, 1379, 1382, 1387, 1395, 1399, 1408, 1408, 1415, 1416, 1471, 1483, 1487, 1490, 1492, 1500, 1502, 1505, 1506, 1507, 1512, 1518, 1601, 2967, 2986, 3008, 3016, 3017, 3019, 3025, 3030, 3031, 3039, 3042, 3050, 3057, 3063, 3065, 3069, 3085, 3097, 3102, 3108, 3121, 3127, 3160
Zero-point energy: 935.1 kJ/mol
Entropy at 298.15 K (vibrations below 60 cm^-1 counted as 60): 536.7 J/(mol K)
Rotational constants (GHz): 1.040, 0.257, 0.244

## CO[C@]1([N+](=O)[O-])CC[C@H]2CC[C@@H](C)CC[C@@H]2C1, C13H23NO3

Vibrational wavenumbers, cm⁻¹: 29, 48, 75, 85, 96, 161, 164, 187, 217, 246, 251, 267, 291, 301, 310, 330, 347, 359, 386, 413, 443, 465, 482, 524, 552, 556, 568, 617, 734, 752, 784, 830, 842, 859, 874, 896, 935, 946, 964, 975, 993, 1018, 1032, 1050, 1061, 1079, 1097, 1106, 1117, 1131, 1146, 1164, 1185, 1187, 1192, 1215, 1224, 1237, 1247, 1264, 1287, 1297, 1317, 1319, 1334, 1336, 1354, 1368, 1370, 1378, 1383, 1387, 1394, 1400, 1408, 1409, 1415, 1416, 1471, 1483, 1487, 1490, 1492, 1500, 1501, 1505, 1506, 1506, 1512, 1518, 1601, 2967, 2984, 3008, 3015, 3016, 3019, 3025, 3028, 3030, 3040, 3042, 3050, 3058, 3062, 3066, 3068, 3086, 3096, 3102, 3108, 3121, 3125, 3160
Zero-point energy: 935.0 kJ/mol
Entropy at 298.15 K (vibrations below 60 cm^-1 counted as 60): 536.2 J/(mol K)
Rotational constants (GHz): 1.041, 0.258, 0.246

## CO[C@]1([N+](=O)[O-])CC[C@@H]2CC[C@H](C)CC[C@H]2C1, C13H23NO3

Vibrational wavenumbers, cm⁻¹: 44, 49, 71, 100, 143, 158, 174, 194, 216, 242, 245, 258, 269, 303, 316, 345, 351, 358, 389, 406, 442, 475, 492, 509, 548, 552, 585, 706, 735, 741, 791, 824, 838, 864, 876, 909, 918, 940, 964, 977, 998, 1016, 1023, 1050, 1061, 1075, 1094, 1104, 1116, 1127, 1144, 1161, 1166, 1181, 1194, 1212, 1230, 1237, 1248, 1266, 1293, 1303, 1309, 1316, 1335, 1343, 1356, 1364, 1372, 1374, 1378, 1385, 1394, 1400, 1405, 1408, 1415, 1417, 1481, 1483, 1487, 1490, 1495, 1499, 1500, 1503, 1506, 1512, 1512, 1517, 1606, 2973, 2997, 3009, 3015, 3018, 3019, 3025, 3030, 3036, 3037, 3056, 3058, 3059, 3062, 3066, 3068, 3084, 3097, 3109, 3110, 3114, 3118, 3159
Zero-point energy: 936.0 kJ/mol
Entropy at 298.15 K (vibrations below 60 cm^-1 counted as 60): 531.7 J/(mol K)
Rotational constants (GHz): 1.058, 0.250, 0.238

## O=C1C=C(c2ccco2)C(=O)O1, C8H4O4

Vibrational wavenumbers, cm⁻¹: 69, 99, 124, 166, 215, 308, 370, 441, 446, 602, 628, 662, 676, 730, 754, 770, 795, 857, 877, 890, 903, 908, 931, 979, 1036, 1085, 1107, 1190, 1243, 1268, 1280, 1361, 1437, 1510, 1587, 1690, 1830, 1892, 3265, 3268, 3282, 3294
Zero-point energy: 280.1 kJ/mol
Entropy at 298.15 K (vibrations below 60 cm^-1 counted as 60): 396.8 J/(mol K)
Rotational constants (GHz): 2.357, 0.620, 0.491

## CC(C)CN(C)C(=O)CCCl, C8H16ClNO

Vibrational wavenumbers, cm⁻¹: 40, 56, 66, 92, 97, 122, 149, 176, 229, 255, 271, 275, 304, 350, 396, 424, 446, 483, 584, 659, 754, 800, 830, 849, 907, 935, 964, 979, 995, 1025, 1093, 1118, 1146, 1158, 1164, 1176, 1208, 1256, 1291, 1313, 1320, 1339, 1362, 1382, 1401, 1410, 1426, 1443, 1476, 1478, 1494, 1497, 1499, 1504, 1506, 1513, 1519, 1537, 1707, 3024, 3027, 3028, 3030, 3035, 3058, 3099, 3103, 3104, 3105, 3114, 3117, 3120, 3123, 3163, 3187
Zero-point energy: 620.2 kJ/mol
Entropy at 298.15 K (vibrations below 60 cm^-1 counted as 60): 490.4 J/(mol K)
Rotational constants (GHz): 1.285, 0.465, 0.376

## OC[C@H]1C[N@@]1B(O)O, C3H8BNO3

Vibrational wavenumbers, cm⁻¹: 79, 132, 158, 180, 260, 374, 404, 471, 480, 526, 544, 580, 669, 689, 840, 920, 979, 999, 1033, 1059, 1094, 1098, 1134, 1149, 1171, 1260, 1270, 1360, 1409, 1427, 1462, 1500, 1509, 1537, 2989, 3092, 3104, 3148, 3199, 3766, 3880, 3893
Zero-point energy: 339.9 kJ/mol
Entropy at 298.15 K (vibrations below 60 cm^-1 counted as 60): 371.6 J/(mol K)
Rotational constants (GHz): 2.940, 1.744, 1.201